Bond dissociation enthalpies, calculated (gas phase, 298.15 K, from a machine-learned potential, ±0.5 kcal/mol)

CC(=O)Oc1ccccc1C(C)(C)C:

bond: radicals formed; bond dissociation enthalpy (kcal/mol)
C-C: methyl radical ([CH3]) + CC(C)(C)c1ccccc1O[C]=O; 92.9
C-O: acetyl radical (C[C]=O) + CC(C)(C)c1ccccc1[O]; 73.7
C-O: CC([O])=O + CC(C)(C)c1[c]cccc1; 97.2
C-C: CC(=O)Oc1[c]cccc1 + tert-butyl radical (C[C](C)C); 98.1
C-C: C[C](C)c1ccccc1OC(C)=O + methyl radical ([CH3]); 76.5
C-H: [CH2]C(=O)Oc1ccccc1C(C)(C)C + hydrogen atom ([H]); 98.6
C-H: CC(=O)Oc1[c]cccc1C(C)(C)C + hydrogen atom ([H]); 113.8
C-H: CC(=O)Oc1c[c]ccc1C(C)(C)C + hydrogen atom ([H]); 113.2
C-H: CC(=O)Oc1cc[c]cc1C(C)(C)C + hydrogen atom ([H]); 113.0
C-H: CC(=O)Oc1ccc[c]c1C(C)(C)C + hydrogen atom ([H]); 110.8
C-H: [CH2]C(C)(C)c1ccccc1OC(C)=O + hydrogen atom ([H]); 100.7

C=C(C=CC#CC)Cc1ccccc1:

C-C: C=[C]Cc1ccccc1 + [CH]=CC#CC; 116.3
C-C: [CH]=CC(=C)Cc1ccccc1 + [C]#CC; 138.3
C-C: [C]#CC=CC(=C)Cc1ccccc1 + methyl radical ([CH3]); 120.7
C-C: C=[C]C=CC#CC + benzyl radical ([CH2]c1ccccc1); 75.5
C-C: [CH2]C(=C)C=CC#CC + phenyl radical ([c]1ccccc1); 91.7
C-H: [CH]=C(C=CC#CC)Cc1ccccc1 + hydrogen atom ([H]); 112.7
C-H: C=C([C]=CC#CC)Cc1ccccc1 + hydrogen atom ([H]); 105.4
C-H: C=C(C=[C]C#CC)Cc1ccccc1 + hydrogen atom ([H]); 100.2
C-H: [CH2]C#CC=CC(=C)Cc1ccccc1 + hydrogen atom ([H]); 86.0
C-H: C=C([CH]c1ccccc1)C=CC#CC + hydrogen atom ([H]); 84.4
C-H: C=C(C=CC#CC)Cc1[c]cccc1 + hydrogen atom ([H]); 112.7
C-H: C=C(C=CC#CC)Cc1c[c]ccc1 + hydrogen atom ([H]); 112.4
C-H: C=C(C=CC#CC)Cc1cc[c]cc1 + hydrogen atom ([H]); 112.9

O=[N+]([O-])c1cc2cccc(C(F)(F)F)c2[nH]1:

C-C: O=[N+]([O-])c1cc2ccc[c]c2[nH]1 + F[C](F)F; 111.6
C-F: O=[N+]([O-])c1cc2cccc([C](F)F)c2[nH]1 + fluorine atom ([F]); 118.1
C-H: O=[N+]([O-])c1[c]c2cccc(C(F)(F)F)c2[nH]1 + hydrogen atom ([H]); 122.4
C-H: O=[N+]([O-])c1cc2[c]ccc(C(F)(F)F)c2[nH]1 + hydrogen atom ([H]); 114.0
C-H: O=[N+]([O-])c1cc2c[c]cc(C(F)(F)F)c2[nH]1 + hydrogen atom ([H]); 114.0
C-H: O=[N+]([O-])c1cc2cc[c]c(C(F)(F)F)c2[nH]1 + hydrogen atom ([H]); 114.7
N-H: O=[N+]([O-])C1=Cc2cccc(C(F)(F)F)c2[N]1 + hydrogen atom ([H]); 98.7
C-N: O=[N+][O-] + FC(F)(F)c1cccc2c[c][nH]c12; 78.0

ClC1CCSCC1:

C-Cl: chlorine atom ([Cl]) + [CH]1CCSCC1; 85.7
C-H: Cl[C]1CCSCC1 + hydrogen atom ([H]); 96.6
C-H: ClC1[CH]CSCC1 + hydrogen atom ([H]); 98.7
C-H: ClC1C[CH]SCC1 + hydrogen atom ([H]); 93.4

PCOc1ccccc1:

C-P: [PH2] + [CH2]Oc1ccccc1; 66.6
C-O: [CH2]P + phenoxy radical ([O]c1ccccc1); 60.4
C-O: [O]CP + phenyl radical ([c]1ccccc1); 94.4
P-H: [PH]COc1ccccc1 + hydrogen atom ([H]); 82.2
C-H: P[CH]Oc1ccccc1 + hydrogen atom ([H]); 92.7
C-H: PCOc1[c]cccc1 + hydrogen atom ([H]); 112.4
C-H: PCOc1c[c]ccc1 + hydrogen atom ([H]); 112.5
C-H: PCOc1cc[c]cc1 + hydrogen atom ([H]); 113.7

FC(F)C1=NCCO1:

C-F: fluorine atom ([F]) + F[CH]C1=NCCO1; 109.0
C-C: F[CH]F + [C]1=NCCO1; 105.7
C-H: F[C](F)C1=NCCO1 + hydrogen atom ([H]); 104.0
C-H: FC(F)C1=N[CH]CO1 + hydrogen atom ([H]); 86.7
C-H: FC(F)C1=NC[CH]O1 + hydrogen atom ([H]); 95.9